Reaction enthalpies from bond strengths, calculated (isolated molecules, 298.15 K, bond dissociation enthalpies in kcal/mol, from a machine-learned potential, ±0.4 kcal/mol)

C=C(C)C(F)Cl + methane, C → isobutene, C=C(C)C + FCCl: ΔH 6.5 kcal/mol
  broken: C-C in C=C(C)C(F)Cl 99.9, C-H in methane, C 104.7
  formed: C-C in isobutene, C=C(C)C 99.2, C-H in FCCl 98.9